Calculated interaction energies (gas phase, molecules kept rigid in the shapes that they have in contact, zero with the same shapes far apart, ±0.4 kJ/mol)

C=C[C@@H](O)OC and Clc1ccccc1, C···Cl:

| distance (Å) | energy (kJ/mol) |
| --- | --- |
| 3.51 | -11 |
| 3.71 | -20 |
| 3.91 | -22 |
| 4.11 | -21 |
| 4.31 | -18 |
| 4.61 | -14 |
| 4.91 | -11 |
| 5.41 | -7 |
| 5.91 | -4 |
| 6.91 | -2 |
| 7.91 | -1 |
| 9.91 | 0 |

F and C=O, H···O:

| distance (Å) | energy (kJ/mol) |
| --- | --- |
| 1.32 | -2 |
| 1.52 | -30 |
| 1.72 | -36 |
| 1.92 | -33 |
| 2.12 | -28 |
| 2.42 | -20 |
| 2.72 | -14 |
| 3.22 | -8 |
| 3.72 | -5 |
| 4.72 | -2 |
| 5.72 | -1 |
| 7.72 | 0 |